One bond to hydrogen stretched or pressed: calculated positions (Å) and forces (kcal/mol/Å, ±0.2); atoms in the order of the SMILES, hydrogens last

molecule	bond	relaxed length (Å)	length (Å)	force on H, away from its neighbour (kcal/mol/Å)	energy above the relaxed shape (kcal/mol)
C=CN1C[C@@H]1C(=O)OC	C5–H15	1.081	0.995	89.4	3.6
NCC1CCN([N+](=O)[O-])CC1	N1–H13	1.013	0.891	182.4	9.7
O=[N+]([O-])[C@@H]1CC[C@@H](C(F)(F)F)C1	C5–H14	1.090	1.002	86.0	3.5
C=CCC[C@@H](CN)C(=C)C	C4–H16	1.093	0.962	144.1	8.3

C=CN1C[C@@H]1C(=O)OC

Positions:
C1 -0.920 3.020 -1.038
C2 -1.260 1.980 -0.284
N3 -0.281 1.244 0.439
C4 -0.785 0.570 1.629
C5 -0.517 -0.215 0.405
C6 0.723 -1.035 0.326
O7 1.701 -0.875 1.005
O8 0.600 -1.990 -0.609
C9 1.756 -2.825 -0.750
H10 -1.674 3.568 -1.584
H11 0.111 3.329 -1.113
H12 -2.296 1.657 -0.193
H13 -0.075 0.506 2.439
H14 -1.824 0.728 1.893
H15 -1.287 -0.536 -0.138
H16 2.617 -2.227 -1.037
H17 1.507 -3.538 -1.527
H18 1.971 -3.332 0.186

Forces:
C1 -1.0 0.0 -0.2
C2 0.3 -0.5 -0.2
N3 0.5 1.2 0.7
C4 0.3 0.2 -0.3
C5 67.0 26.7 47.0
C6 1.0 1.1 1.4
O7 0.7 -0.2 0.3
O8 -0.3 -0.4 -0.5
C9 -0.2 0.0 0.0
H10 0.5 -0.2 0.5
H11 0.3 0.1 0.0
H12 -0.3 0.1 -0.1
H13 0.2 0.1 0.2
H14 0.4 0.0 -0.2
H15 -69.4 -28.3 -48.8
H16 0.2 0.2 0.0
H17 -0.1 0.0 0.0
H18 -0.1 0.1 0.0

NCC1CCN([N+](=O)[O-])CC1

Positions:
N1 2.818 1.505 0.722
C2 2.317 0.509 -0.222
C3 0.798 0.459 -0.201
C4 0.257 0.039 1.158
C5 -1.259 -0.014 1.169
N6 -1.724 -0.892 0.094
N7 -3.079 -1.194 0.156
O8 -3.624 -1.099 1.244
O9 -3.613 -1.579 -0.872
C10 -1.255 -0.557 -1.250
C11 0.263 -0.498 -1.256
H12 3.823 1.444 0.804
H13 2.639 2.326 0.425
H14 2.651 0.680 -1.254
H15 2.705 -0.466 0.082
H16 0.420 1.466 -0.426
H17 0.651 -0.951 1.407
H18 0.596 0.728 1.931
H19 -1.679 0.990 1.033
H20 -1.629 -0.408 2.109
H21 -1.675 0.410 -1.556
H22 -1.618 -1.314 -1.933
H23 0.659 -1.499 -1.070
H24 0.589 -0.197 -2.253

Forces:
N1 39.8 -163.0 54.6
C2 1.2 -2.5 2.2
C3 -0.5 0.8 0.4
C4 0.5 -0.1 0.4
C5 -0.5 -0.6 0.2
N6 0.5 0.5 0.3
N7 -0.2 0.0 0.6
O8 0.2 -0.1 -0.3
O9 -0.2 -0.1 -0.3
C10 0.1 0.3 0.4
C11 -0.4 0.2 -0.4
H12 -0.4 -3.4 2.0
H13 -39.7 168.2 -58.5
H14 0.1 0.5 0.4
H15 -0.4 0.0 -0.7
H16 -0.1 -0.3 -0.1
H17 -0.1 0.2 -0.1
H18 -0.1 -0.2 -0.2
H19 -0.2 0.2 -0.1
H20 0.2 0.1 -0.2
H21 0.0 0.0 -0.1
H22 -0.1 -0.2 -0.3
H23 0.2 -0.2 0.1
H24 0.1 -0.1 -0.2

O=[N+]([O-])[C@@H]1CC[C@@H](C(F)(F)F)C1

Positions:
O1 2.509 -0.646 -0.299
N2 2.279 0.541 -0.488
O3 3.118 1.427 -0.489
C4 0.849 0.964 -0.683
C5 0.267 1.308 0.687
C6 -0.073 -0.054 1.295
C7 -0.470 -0.941 0.096
C8 -1.952 -1.198 0.058
F9 -2.364 -1.896 1.121
F10 -2.308 -1.887 -1.033
F11 -2.659 -0.054 0.044
C12 -0.008 -0.190 -1.173
H13 0.905 1.811 -1.358
H14 -0.567 1.841 0.529
H15 0.946 1.907 1.291
H16 0.801 -0.480 1.779
H17 -0.864 0.015 2.039
H18 0.006 -1.916 0.161
H19 0.521 -0.836 -1.867
H20 -0.863 0.238 -1.695

Forces:
O1 -0.1 0.6 -0.1
N2 0.6 0.0 -0.2
O3 -0.6 -0.6 0.2
C4 1.9 -0.3 0.6
C5 68.6 -42.7 12.5
C6 0.5 -0.4 1.0
C7 -0.1 -0.3 -0.9
C8 0.6 0.0 0.1
F9 -0.2 -0.2 0.3
F10 0.0 0.0 0.0
F11 -0.2 0.4 0.0
C12 0.2 -0.9 -0.1
H13 -0.2 0.1 -0.1
H14 -71.8 45.4 -13.2
H15 1.1 -1.3 -0.2
H16 0.0 -0.4 0.2
H17 0.3 0.0 -0.3
H18 -0.1 0.0 0.1
H19 -0.3 0.4 0.3
H20 -0.1 0.0 -0.1

C=CCC[C@@H](CN)C(=C)C

Positions:
C1 -2.487 -2.724 2.060
C2 -1.313 -2.125 1.868
C3 -0.901 -1.444 0.602
C4 -0.600 0.037 0.820
C5 -0.177 0.762 -0.459
C6 0.055 2.244 -0.171
N7 0.268 2.978 -1.413
C8 1.042 0.139 -1.100
C9 1.029 -0.233 -2.383
C10 2.271 -0.025 -0.253
H11 -2.735 -3.190 3.002
H12 -3.230 -2.763 1.274
H13 -0.594 -2.102 2.682
H14 -0.012 -1.933 0.194
H15 -1.689 -1.551 -0.147
H16 -1.385 0.468 1.171
H17 0.177 0.144 1.584
H18 -0.997 0.702 -1.180
H19 0.878 2.345 0.548
H20 -0.839 2.645 0.311
H21 0.466 3.951 -1.225
H22 1.066 2.599 -1.907
H23 0.142 -0.112 -2.991
H24 1.902 -0.667 -2.852
H25 3.089 -0.441 -0.839
H26 2.083 -0.693 0.588
H27 2.597 0.928 0.165

Forces:
C1 0.1 0.5 -0.4
C2 -0.3 0.4 -0.1
C3 2.7 -1.1 -0.5
C4 112.7 -61.0 -48.6
C5 2.5 -1.3 -1.2
C6 -1.0 0.1 0.1
N7 -0.2 -0.4 0.1
C8 -0.6 0.6 -0.2
C9 -0.1 -0.2 -0.7
C10 0.4 -0.8 -0.7
H11 -0.1 -0.3 0.3
H12 0.2 0.0 0.2
H13 0.0 -0.2 -0.1
H14 -0.6 -0.4 0.0
H15 -0.3 0.0 -0.3
H16 -118.0 64.4 51.9
H17 1.7 -1.1 -1.3
H18 0.2 0.0 0.2
H19 0.3 0.0 0.3
H20 0.2 0.1 -0.1
H21 0.1 0.4 0.1
H22 0.0 -0.1 -0.2
H23 0.1 0.0 0.2
H24 0.1 0.0 0.0
H25 -0.4 0.5 0.4
H26 0.0 -0.2 0.3
H27 0.2 0.4 0.2